**Conformers (computed, gas phase, atoms numbered as in the SMILES, hydrogens last, from a machine-learned potential, ±0.1 kcal/mol)**

**C=Cc1ccncc1N**

conformer,shape,relative energy (kcal/mol)
1,C1-C2-C3-C4 -35°; C7-C8-N9-H16 143°,0.00
2,C1-C2-C3-C4 34°; C7-C8-N9-H16 160°,0.92

**O=Cc1cc(NC(=O)[C@]2([N+](=O)[O-])CCc3ncc(O)cc32)cnn1**

conformer,shape,relative energy (kcal/mol)
1,O1-C2-C3-C4 0°; C4-C5-N6-C7 0°; C5-N6-C7-O8 0°; N6-C7-C9-N10 -47°; C7-C9-N10-O11 -111°; hydrogen bond N6-H···O12 1.97 Å,0.00
2,O1-C2-C3-C4 0°; C4-C5-N6-C7 -1°; C5-N6-C7-O8 0°; N6-C7-C9-N10 -39°; C7-C9-N10-O11 -118°; hydrogen bond N6-H···O12 1.90 Å,0.23
3,O1-C2-C3-C4 -1°; C4-C5-N6-C7 176°; C5-N6-C7-O8 0°; N6-C7-C9-N10 -40°; C7-C9-N10-O11 -116°; hydrogen bond N6-H···O12 1.91 Å,0.64
4,O1-C2-C3-C4 -1°; C4-C5-N6-C7 180°; C5-N6-C7-O8 0°; N6-C7-C9-N10 -46°; C7-C9-N10-O11 -108°; hydrogen bond N6-H···O12 1.97 Å,0.82
5,O1-C2-C3-C4 0°; C4-C5-N6-C7 176°; C5-N6-C7-O8 1°; N6-C7-C9-N10 -131°; C7-C9-N10-O11 -126°,1.46